# Deprotonation enthalpies (computed, isolated molecules, 298.15 K, ±0.6 kcal/mol)

## CC(C)CCc1cccc(O)c1

ion formed	atom	deprotonation enthalpy (kcal/mol)
CC(C)CCc1cccc([O-])c1	O	348.0

## N#Cc1ccc(-c2ccncc2)[nH]1

ion formed	atom	deprotonation enthalpy (kcal/mol)
N#Cc1ccc(-c2ccncc2)[n-]1	N	325.7

## O=Cc1cccc(S(=O)(=O)NCS)c1

ion formed	atom	deprotonation enthalpy (kcal/mol)
O=Cc1cccc(S(=O)(=O)NC[S-])c1	S	328.5
O=Cc1cccc(S(=O)(=O)[N-]CS)c1	N	329.8

## C=CCC(=O)C=CCCc1ccccc1

ion formed	atom	deprotonation enthalpy (kcal/mol)
C=C[CH-]C(=O)C=CCCc1ccccc1	C	346.6

## OCCC1CCCCC2CCC12

ion formed	atom	deprotonation enthalpy (kcal/mol)
[O-]CCC1CCCCC2CCC12	O	373.6

## C=CCCC(C=C)S(C)=O

ion formed	atom	deprotonation enthalpy (kcal/mol)
C=CCC[C-](C=C)S(C)=O	C	361.1
C=CCCC(C=C)S([CH2-])=O	C	372.5

## OCc1cocc1Cc1ccccc1

ion formed	atom	deprotonation enthalpy (kcal/mol)
[O-]Cc1cocc1Cc1ccccc1	O	365.9